Proton affinities of O=C=C(S)Cc1ccncc1, computed (isolated molecules, 298.15 K, machine-learned potential, ±2 kJ/mol)

{"ion_formed": "O=C=C(S)Cc1cc[nH+]cc1", "atom": "N", "proton_affinity_kj_per_mol": 940.6}
{"ion_formed": "O=C=C([SH2+])Cc1ccncc1", "atom": "S", "proton_affinity_kj_per_mol": 752.3}